Reaction thermochemistry, calculated (isolated molecules, 298.15 K, from a machine-learned potential, ±3 kJ/mol)

reaction: type, ΔH (kJ/mol)
CN(C)c1ccc(C(N)=O)[nH]1 + C -> Cc1ccc(N(C)C)[nH]1 + NC=O: exchange of groups with methane, 56.9
CN(C)c1ccc(C(N)=O)[nH]1 + ClCl -> CN(C)c1[nH]c(C(N)=O)cc1Cl + Cl: chlorination of the aromatic ring, -109.0